# Bonds broken and formed, calculated (isolated molecules, 298.15 K, bond dissociation enthalpies in kcal/mol, from a machine-learned potential, ±0.6 kcal/mol)

C=CN1CC(F)CC1=O + C → CN1CC(F)CC1=O + C=C; broken N-C in C=CN1CC(F)CC1=O 110.8, C-H in C 104.7; formed N-C in CN1CC(F)CC1=O 94.5, C-H in C=C 110.5; ΔH 215.5 - 205.0 = 10.5 kcal/mol

C=CN1CC(S(C)(=O)=O)CC1=O + N → C=CN + CS(=O)(=O)C1CNC(=O)C1; broken C-N in C=CN1CC(S(C)(=O)=O)CC1=O 111.1, N-H in N 107.2; formed C-N in C=CN 102.1, N-H in CS(=O)(=O)C1CNC(=O)C1 108.4; ΔH 218.3 - 210.5 = 7.8 kcal/mol

CC(=O)C1CC(=O)N(C(C)=O)C1 + CCl → CC(=O)N1CC(C)CC1=O + CC(=O)Cl; broken C-C in CC(=O)C1CC(=O)N(C(C)=O)C1 80.5, C-Cl in CCl 83.6; formed C-C in CC(=O)N1CC(C)CC1=O 88.3, C-Cl in CC(=O)Cl 84.2; ΔH 164.1 - 172.5 = -8.4 kcal/mol